Proton affinities (calculated, isolated molecules, 298.15 K, ±0.5 kcal/mol)

CCC(C)(C)CS:

ion formed: atom | proton affinity (kcal/mol)
- CCC(C)(C)C[SH2+]: S | 193.8

CCCC(C)(C)C(=O)O:

- CCCC(C)(C)C(O)=[OH+]: O | 196.9

CCCC(C)(C)C(=O)OC:

- CCCC(C)(C)C(=[OH+])OC: O | 203.6